# Conformers (computed, isolated molecules, atoms numbered as in the SMILES, hydrogens last, machine-learned potential, ±0.1 kcal/mol)

## COc1ccc(CC(=O)OC(=O)CCCl)cc1

conformer: shape, energy above the lowest (kcal/mol)
- 1: C1-O2-C3-C4 -1°; C5-C6-C7-C8 -119°; C6-C7-C8-O9 -139°; C7-C8-O10-C11 43°; C8-O10-C11-O12 25°, 0.00
- 2: C1-O2-C3-C4 180°; C5-C6-C7-C8 105°; C6-C7-C8-O9 127°; C7-C8-O10-C11 -52°; C8-O10-C11-O12 -12°, 0.02
- 3: C1-O2-C3-C4 178°; C5-C6-C7-C8 118°; C6-C7-C8-O9 138°; C7-C8-O10-C11 -42°; C8-O10-C11-O12 -25°, 0.06
- 4: C1-O2-C3-C4 -178°; C5-C6-C7-C8 60°; C6-C7-C8-O9 -131°; C7-C8-O10-C11 50°; C8-O10-C11-O12 13°, 0.48
- 5: C1-O2-C3-C4 -179°; C5-C6-C7-C8 93°; C6-C7-C8-O9 103°; C7-C8-O10-C11 153°; C8-O10-C11-O12 150°, 0.85

## COc1ccc(CC(=O)OC(=O)CS)cc1

- 1: C1-O2-C3-C4 1°; C5-C6-C7-C8 -125°; C6-C7-C8-O9 -131°; C7-C8-O10-C11 47°; C8-O10-C11-O12 13°, 0.00
- 2: C1-O2-C3-C4 -4°; C5-C6-C7-C8 70°; C6-C7-C8-O9 -101°; C7-C8-O10-C11 -162°; C8-O10-C11-O12 -126°, 0.25
- 3: C1-O2-C3-C4 0°; C5-C6-C7-C8 60°; C6-C7-C8-O9 -138°; C7-C8-O10-C11 43°; C8-O10-C11-O12 26°, 0.94
- 4: C1-O2-C3-C4 -178°; C5-C6-C7-C8 120°; C6-C7-C8-O9 136°; C7-C8-O10-C11 123°; C8-O10-C11-O12 -1°, 1.34
- 5: C1-O2-C3-C4 1°; C5-C6-C7-C8 -80°; C6-C7-C8-O9 97°; C7-C8-O10-C11 162°; C8-O10-C11-O12 138°, 1.88

## COc1ccc(CC(=O)OC(=O)C[SiH3])cc1

- 1: C1-O2-C3-C4 -180°; C5-C6-C7-C8 61°; C6-C7-C8-O9 -128°; C7-C8-O10-C11 44°; C8-O10-C11-O12 13°, 0.00
- 2: C1-O2-C3-C4 -1°; C5-C6-C7-C8 -117°; C6-C7-C8-O9 -135°; C7-C8-O10-C11 45°; C8-O10-C11-O12 21°, 1.49
- 3: C1-O2-C3-C4 -1°; C5-C6-C7-C8 63°; C6-C7-C8-O9 -136°; C7-C8-O10-C11 44°; C8-O10-C11-O12 23°, 1.61
- 4: C1-O2-C3-C4 0°; C5-C6-C7-C8 -93°; C6-C7-C8-O9 103°; C7-C8-O10-C11 166°; C8-O10-C11-O12 151°, 1.68
- 5: C1-O2-C3-C4 -180°; C5-C6-C7-C8 119°; C6-C7-C8-O9 139°; C7-C8-O10-C11 -42°; C8-O10-C11-O12 -28°, 2.17

## CP(C)CC(=O)OC(=O)CC1CCC1

- 1: C1-P2-C4-C5 -51°; P2-C4-C5-O6 88°; C4-C5-O7-C8 147°; C5-O7-C8-O9 -25°; O7-C8-C10-C11 72°, 0.00
- 2: C1-P2-C4-C5 61°; P2-C4-C5-O6 -81°; C4-C5-O7-C8 164°; C5-O7-C8-O9 -36°; O7-C8-C10-C11 171°, 0.86
- 3: C1-P2-C4-C5 41°; P2-C4-C5-O6 80°; C4-C5-O7-C8 -165°; C5-O7-C8-O9 37°; O7-C8-C10-C11 -179°, 0.88
- 4: C1-P2-C4-C5 43°; P2-C4-C5-O6 80°; C4-C5-O7-C8 -148°; C5-O7-C8-O9 28°; O7-C8-C10-C11 89°, 1.01
- 5: C1-P2-C4-C5 31°; P2-C4-C5-O6 75°; C4-C5-O7-C8 18°; C5-O7-C8-O9 12°; O7-C8-C10-C11 -171°, 1.49